# Reaction enthalpies from bond strengths (computed, gas phase, 298.15 K, bond dissociation enthalpies in kcal/mol, from a machine-learned potential, ±0.5 kcal/mol)

O=CC1COC(Br)C1 + Cl → O=CCl + BrC1CCCO1
Broken: C-C in O=CC1COC(Br)C1 80.6, Cl-H in Cl 103.0
Formed: C-Cl in O=CCl 82.9, C-H in BrC1CCCO1 98.7
ΔH = 183.6 - 181.6 = 2.0 kcal/mol

O=CC1COC(CO)C1 + F → OCC1CC(F)CO1 + C=O
Broken: C-C in O=CC1COC(CO)C1 81.9, F-H in F 136.3
Formed: C-F in OCC1CC(F)CO1 113.2, C-H in C=O 88.1
ΔH = 218.2 - 201.3 = 16.9 kcal/mol

O=CC1COC(O)C1 + S → OC1CC(S)CO1 + C=O
Broken: C-C in O=CC1COC(O)C1 81.5, S-H in S 90.9
Formed: C-S in OC1CC(S)CO1 72.6, C-H in C=O 88.1
ΔH = 172.4 - 160.7 = 11.7 kcal/mol